Electron affinities of radicals (calculated, isolated molecules, 298.15 K, machine-learned potential, ±2 kJ/mol)

radical: anion; electron affinity (kJ/mol)
O=C1[CH]CC(O)CC1c1ccccc1: O=C1[CH-]CC(O)CC1c1ccccc1; 192.2
[O]C1CCC(=O)C(c2ccccc2)C1: O=C1CCC([O-])CC1c1ccccc1; 247.5
O=C1CCC(O)C[C]1c1ccccc1: O=C1CCC(O)C[C-]1c1ccccc1; 207.3
O=C1[CH]CC(S)CC1C(F)(F)F: O=C1[CH-]CC(S)CC1C(F)(F)F; 218.2
O=C1CCC([S])CC1C(F)(F)F: O=C1CCC([S-])CC1C(F)(F)F; 274.9
O=C1CCC(S)C[C]1C(F)(F)F: O=C1CCC(S)C[C-]1C(F)(F)F; 258.2
O=C1[CH]CC(S)CC1CO: O=C1[CH-]CC(S)CC1CO; 229.0
O=C1CCC([S])CC1CO: O=C1CCC([S-])CC1CO; 256.3
O=C1CCC(S)C[C]1CO: O=C1CCC(S)C[C-]1CO; 216.8
[O]CC1CC(S)CCC1=O: O=C1CCC(S)CC1C[O-]; 251.8
O=C1[CH]CC(S)CC1Cc1ccccc1: O=C1[CH-]CC(S)CC1Cc1ccccc1; 201.9
O=C1CCC([S])CC1Cc1ccccc1: O=C1CCC([S-])CC1Cc1ccccc1; 251.6
O=C1CCC(S)C[C]1Cc1ccccc1: O=C1CCC(S)C[C-]1Cc1ccccc1; 196.7
O=C1[CH]CC(S)CC1Cl: O=C1[CH-]CC(S)CC1Cl; 212.8
O=C1CCC([S])CC1Cl: O=C1CCC([S-])CC1Cl; 265.3
O=C1CCC(S)C[C]1Cl: O=C1CCC(S)C[C-]1Cl; 205.1
O=C1CCC([S])CC1S: O=C1CCC([S-])CC1S; 270.6
O=C1CCC(S)C[C]1S: O=C1CCC(S)C[C-]1S; 181.4
O=C1CCC(S)CC1[S]: O=C1CCC(S)CC1[S-]; 270.0
O=C1[CH]CC(S)CC1c1ccccc1: O=C1[CH-]CC(S)CC1c1ccccc1; 200.2
O=C1CCC([S])CC1c1ccccc1: O=C1CCC([S-])CC1c1ccccc1; 254.2
O=C1CCC(S)C[C]1c1ccccc1: O=C1CCC(S)C[C-]1c1ccccc1; 202.5
O=C1[CH]CC([N+](=O)[O-])CC1Br: O=C1[CH-]CC([N+](=O)[O-])CC1Br; 248.3
O=C1CCC([N+](=O)[O-])C[C]1Br: O=C1CCC([N+](=O)[O-])C[C-]1Br; 240.5